# Bonds broken and formed (calculated, gas phase, 298.15 K, bond dissociation enthalpies in kJ/mol, ±3 kJ/mol)

O=C(Cl)Cc1cccs1 + [H][H] → O=CCl + Cc1cccs1
Broken: C-C in O=C(Cl)Cc1cccs1 294.6, H-H in [H][H] 435.4
Formed: C-H in O=CCl 381.5, C-H in Cc1cccs1 364.0
ΔH = 730.0 - 745.5 = -15.5 kJ/mol

CN(Cc1ccc([N+](=O)[O-])cc1)C(=O)CCCO + BrBr → O=[N+]([O-])c1ccc(Br)cc1 + CN(CBr)C(=O)CCCO
Broken: C-C in CN(Cc1ccc([N+](=O)[O-])cc1)C(=O)CCCO 407.9, Br-Br in BrBr 192.5
Formed: C-Br in O=[N+]([O-])c1ccc(Br)cc1 342.1, C-Br in CN(CBr)C(=O)CCCO 270.0
ΔH = 600.4 - 612.1 = -11.7 kJ/mol

CP(C)C1(C=Nc2ncco2)NCC1NC(=O)NC1CCCCC1 + ClCl → Cl + CP(C)C1(C=Nc2ncco2)NCC1NC(=O)NC1CCCCC1Cl
Broken: H-C in CP(C)C1(C=Nc2ncco2)NCC1NC(=O)NC1CCCCC1 416.9, Cl-Cl in ClCl 242.0
Formed: H-Cl in Cl 431.1, C-Cl in CP(C)C1(C=Nc2ncco2)NCC1NC(=O)NC1CCCCC1Cl 345.2
ΔH = 658.9 - 776.3 = -117.4 kJ/mol